Reaction energies, computed (isolated molecules, 298.15 K, ±3 kJ/mol)

reaction                                                             type             reaction enthalpy (kJ/mol)  Gibbs energy of reaction (kJ/mol)
C#CC=C(C)C(C)=O + NO (hydroxylamine) → C#CC=C(C)C(C)=NO + O (water)  oxime formation  -49                         -42